Geometry and vibrations of N/C=C\CBr, C3H6BrN, calculated (gas phase, Å, at the energy minimum):

11
N/C=C\CBr C3H6BrN
C -0.328 0.851 0.688
H 1.059 -0.333 -2.143
C 0.636 -0.470 -1.156
N -0.219 -0.178 1.604
H -0.750 -0.061 2.447
H -0.108 1.607 -1.249
H -0.708 1.783 1.082
Br -0.695 -1.932 -1.405
C 0.041 0.759 -0.600
H -0.302 -1.107 1.223
H 1.372 -0.919 -0.494

Vibrational wavenumbers, cm⁻¹: 84, 200, 249, 349, 466, 589, 610, 641, 734, 897, 958, 995, 1111, 1143, 1225, 1246, 1317, 1436, 1498, 1666, 1708, 3101, 3183, 3193, 3223, 3559, 3686
Zero-point energy: 55.8 kcal/mol
Entropy at 298.15 K (vibrations below 60 cm^-1 counted as 60): 333.6 J/(mol K)
Rotational constants (GHz): 6.762, 1.677, 1.452